Relaxed molecules, computed positions (Å). Atoms in the order of the SMILES, hydrogens last

# CC(=O)NCC(=O)O/N=C/[C@H]1CO1

23
CC(=O)NCC(=O)O/N=C/[C@H]1CO1
C -1.337 -0.660 4.576
C -1.337 -0.520 3.074
O -2.354 -0.602 2.407
N -0.127 -0.307 2.501
C -0.016 -0.170 1.076
C 1.423 0.126 0.747
O 2.299 0.223 1.558
O 1.749 0.294 -0.564
N 0.644 0.150 -1.433
C 1.036 0.298 -2.635
C 0.038 0.200 -3.710
C 0.238 0.953 -4.952
O 0.511 -0.444 -4.896
H -2.088 0.011 4.985
H -0.370 -0.442 5.022
H -1.626 -1.677 4.826
H 0.714 -0.222 3.045
H -0.334 -1.074 0.555
H -0.655 0.628 0.699
H 2.076 0.484 -2.886
H -0.965 -0.067 -3.403
H 1.110 1.587 -5.053
H -0.630 1.230 -5.535

Double bonds: C2=O3, C6=O7, N9=C10

Angles: C1–C2–O3 123°, C1–C2–N4 116°, O3–C2–N4 122°, C2–N4–C5 120°, N4–C5–C6 108°, C5–C6–O7 125°, C5–C6–O8 118°, O7–C6–O8 118°, C6–O8–N9 113°, O8–N9–C10 109°, N9–C10–C11 118°, C10–C11–C12 120°, C10–C11–O13 114°, C12–C11–O13 59°, C11–C12–O13 59°, C11–O13–C12 62°

# OBCCl

8
OBCCl
O -0.853 -1.261 0.774
B -0.525 -0.589 -0.339
C 0.453 0.648 -0.317
Cl 1.045 1.023 1.335
H -0.421 -0.884 1.551
H -0.994 -0.951 -1.372
H 1.329 0.469 -0.938
H -0.032 1.546 -0.694

Angles: O1–B2–C3 122°, B2–C3–Cl4 112°

# CS[C@H]1NC(=O)[C@H]1OC(F)(F)F

18
CS[C@H]1NC(=O)[C@H]1OC(F)(F)F
C -0.156 -2.291 0.088
S 1.016 -1.407 1.135
C 1.340 0.058 0.151
N 1.567 -0.142 -1.275
C 0.416 0.468 -1.705
O -0.119 0.573 -2.770
C 0.143 0.969 -0.270
O -1.134 0.663 0.232
C -1.555 1.459 1.234
F -0.671 1.527 2.233
F -1.768 2.711 0.824
F -2.686 0.970 1.696
H -1.081 -1.736 -0.032
H -0.359 -3.226 0.606
H 0.282 -2.514 -0.881
H 2.144 0.582 0.666
H 2.252 -0.693 -1.767
H 0.367 2.029 -0.168

Double bond: C5=O6

Angles: C1–S2–C3 101°, S2–C3–N4 117°, S2–C3–C7 119°, N4–C3–C7 86°, C3–N4–C5 97°, N4–C5–O6 134°, N4–C5–C7 90°, O6–C5–C7 136°, C3–C7–C5 86°, C3–C7–O8 118°, C5–C7–O8 115°, C7–O8–C9 115°, O8–C9–F10 112°, O8–C9–F11 112°, O8–C9–F12 108°, F10–C9–F11 107°, F10–C9–F12 109°, F11–C9–F12 109°

# C/C=C\C=C\Cl

13
C/C=C\C=C\Cl
C 1.953 0.266 -0.526
C 0.725 -0.330 -1.133
C -0.496 -0.399 -0.581
C -0.864 0.101 0.731
C -2.114 0.002 1.193
Cl -2.581 0.595 2.741
H 1.778 0.673 0.466
H 2.744 -0.482 -0.450
H 2.338 1.069 -1.156
H 0.843 -0.749 -2.126
H -1.290 -0.865 -1.153
H -0.115 0.569 1.354
H -2.922 -0.450 0.638

Double bonds: C2=C3, C4=C5

Angles: C1–C2–C3 127°, C2–C3–C4 126°, C3–C4–C5 122°, C4–C5–Cl6 123°

# FC(F)(F)OC#CCc1ccc(Cl)cc1

21
FC(F)(F)OC#CCc1ccc(Cl)cc1
F 2.560 3.024 2.765
C 1.260 2.946 3.001
F 0.624 3.551 2.012
F 0.986 3.553 4.133
O 0.851 1.644 3.143
C 1.063 0.872 2.090
C 1.236 0.120 1.171
C 1.418 -0.788 0.036
C 0.153 -0.972 -0.768
C -0.176 -0.075 -1.782
C -1.346 -0.225 -2.515
C -2.194 -1.284 -2.223
Cl -3.653 -1.483 -3.135
C -1.891 -2.190 -1.217
C -0.714 -2.026 -0.494
H 1.765 -1.753 0.406
H 2.209 -0.394 -0.603
H 0.486 0.751 -2.003
H -1.601 0.467 -3.304
H -2.563 -3.008 -1.007
H -0.472 -2.728 0.292

Triple bond: C6#C7
Aromatic bonds: C9:C10, C9:C15, C10:C11, C11:C12, C12:C14, C14:C15

Angles: F1–C2–F3 108°, F1–C2–F4 109°, F1–C2–O5 112°, F3–C2–F4 109°, F3–C2–O5 112°, F4–C2–O5 107°, C2–O5–C6 115°, O5–C6–C7 177°, C6–C7–C8 179°, C7–C8–C9 113°, C8–C9–C10 120°, C8–C9–C15 121°, C10–C9–C15 119°, C9–C10–C11 121°, C10–C11–C12 119°, C11–C12–Cl13 119°, C11–C12–C14 121°, Cl13–C12–C14 119°, C12–C14–C15 119°, C9–C15–C14 121°

# CS(=O)(=O)C[SiH2]c1ccc(C(F)(F)F)cc1

27
CS(=O)(=O)C[SiH2]c1ccc(C(F)(F)F)cc1
C 0.489 -2.402 -3.739
S 0.922 -2.433 -2.026
O 1.900 -3.464 -1.837
O -0.300 -2.464 -1.269
C 1.691 -0.878 -1.727
Si 1.950 -0.602 0.137
C 0.537 0.356 0.879
C 0.759 1.645 1.373
C -0.270 2.385 1.946
C -1.541 1.832 2.028
C -2.653 2.597 2.683
F -2.794 2.252 3.971
F -3.831 2.368 2.091
F -2.442 3.917 2.654
C -1.787 0.550 1.546
C -0.755 -0.182 0.975
H 1.391 -2.281 -4.332
H 0.028 -3.365 -3.945
H -0.218 -1.597 -3.915
H 1.045 -0.095 -2.124
H 2.644 -0.874 -2.257
H 3.169 0.220 0.269
H 2.138 -1.908 0.785
H 1.748 2.083 1.314
H -0.087 3.381 2.320
H -2.781 0.130 1.612
H -0.955 -1.171 0.590

Double bonds: S2=O3, S2=O4
Aromatic bonds: C7:C8, C7:C16, C8:C9, C9:C10, C10:C15, C15:C16

Angles: C1–S2–O3 108°, C1–S2–O4 108°, C1–S2–C5 105°, O3–S2–O4 120°, O3–S2–C5 108°, O4–S2–C5 108°, S2–C5–Si6 111°, C5–Si6–C7 111°, Si6–C7–C8 120°, Si6–C7–C16 122°, C8–C7–C16 118°, C7–C8–C9 121°, C8–C9–C10 119°, C9–C10–C11 120°, C9–C10–C15 121°, C11–C10–C15 119°, C10–C11–F12 111°, C10–C11–F13 112°, C10–C11–F14 112°, F12–C11–F13 107°, F12–C11–F14 107°, F13–C11–F14 107°, C10–C15–C16 120°, C7–C16–C15 121°